## Calculated conformers (isolated molecules, atoms numbered as in the SMILES, hydrogens last, ±0.4 kJ/mol)

### CC(=O)N[C@@H](O)/C=C\C=O

conformer  shape                                                                                                                         ΔE (kJ/mol)
1          C1-C2-N4-C5 -175°; C2-N4-C5-O6 -56°; N4-C5-O6-H16 54°; N4-C5-C7-C8 75°; C7-C8-C9-O10 -10°; hydrogen bond O6-H···O3 2.00 Å     0.0
2          C1-C2-N4-C5 171°; C2-N4-C5-O6 60°; N4-C5-O6-H16 -58°; N4-C5-C7-C8 79°; C7-C8-C9-O10 -18°; hydrogen bond O6-H···O3 1.99 Å      6.5
3          C1-C2-N4-C5 -175°; C2-N4-C5-O6 60°; N4-C5-O6-H16 -64°; N4-C5-C7-C8 -120°; C7-C8-C9-O10 177°; hydrogen bond O6-H···O3 2.16 Å   6.8
4          C1-C2-N4-C5 -175°; C2-N4-C5-O6 172°; N4-C5-O6-H16 -167°; N4-C5-C7-C8 174°; C7-C8-C9-O10 17°; hydrogen bond O6-H···O10 1.93 Å  9.2
5          C1-C2-N4-C5 176°; C2-N4-C5-O6 -51°; N4-C5-O6-H16 58°; N4-C5-C7-C8 122°; C7-C8-C9-O10 -178°; hydrogen bond O6-H···O3 2.05 Å    10.9

19
CC(=O)N[C@@H](O)/C=C\C=O conformer 1, 0.0 kJ/mol
C 2.142 -1.522 -1.075
C 1.326 -0.264 -0.956
O 1.075 0.443 -1.928
N 0.890 0.061 0.280
C 0.012 1.206 0.469
O 0.578 2.375 -0.041
C -1.350 0.950 -0.138
C -2.295 0.160 0.393
C -2.132 -0.597 1.642
O -1.080 -0.742 2.236
H 2.375 -1.966 -0.111
H 1.585 -2.237 -1.677
H 3.063 -1.288 -1.602
H 0.964 -0.591 1.042
H -0.092 1.341 1.542
H 0.803 2.172 -0.961
H -1.556 1.482 -1.058
H -3.256 0.072 -0.097
H -3.051 -1.054 2.041

19
CC(=O)N[C@@H](O)/C=C\C=O conformer 2, 6.5 kJ/mol
C -2.632 -1.337 0.400
C -1.364 -0.810 1.014
O -1.252 -0.628 2.220
N -0.325 -0.603 0.162
C 0.860 0.082 0.666
O 1.431 -0.631 1.725
C 1.908 0.150 -0.407
C 1.948 1.001 -1.441
C 0.936 2.039 -1.703
O -0.176 2.048 -1.215
H -2.690 -1.151 -0.670
H -3.478 -0.877 0.902
H -2.678 -2.411 0.572
H -0.529 -0.509 -0.817
H 0.566 1.085 0.989
H 0.730 -0.695 2.389
H 2.709 -0.566 -0.273
H 2.792 0.972 -2.118
H 1.244 2.840 -2.394

19
CC(=O)N[C@@H](O)/C=C\C=O conformer 3, 6.8 kJ/mol
C 1.091 -2.763 1.368
C 1.012 -1.264 1.289
O 1.848 -0.535 1.802
N -0.051 -0.741 0.615
C -0.093 0.699 0.418
O 1.011 1.160 -0.309
C -1.393 1.039 -0.238
C -1.641 1.638 -1.411
C -0.681 2.153 -2.412
O -1.086 2.619 -3.458
H 1.146 -3.048 2.416
H 0.241 -3.258 0.904
H 2.010 -3.088 0.886
H -0.576 -1.332 -0.005
H -0.078 1.141 1.418
H 1.775 0.965 0.248
H -2.248 0.730 0.354
H -2.674 1.781 -1.703
H 0.385 2.103 -2.180

19
CC(=O)N[C@@H](O)/C=C\C=O conformer 4, 9.2 kJ/mol
C 0.035 -0.257 3.346
C -0.264 0.088 1.911
O -1.322 0.590 1.562
N 0.698 -0.216 1.007
C 0.561 0.171 -0.377
O 1.801 -0.147 -0.955
C -0.587 -0.563 -1.032
C -1.028 -0.332 -2.278
C -0.467 0.680 -3.180
O 0.620 1.213 -3.044
H -0.143 0.624 3.958
H -0.659 -1.031 3.667
H 1.054 -0.607 3.496
H 1.614 -0.514 1.292
H 0.364 1.246 -0.439
H 1.790 0.296 -1.815
H -1.084 -1.312 -0.430
H -1.881 -0.882 -2.653
H -1.099 0.956 -4.037

### CC(=O)N[C@@H](O)/C=C/Cc1ccccc1

conformer  shape                                                                                                                        ΔE (kJ/mol)
1          C1-C2-N4-C5 -176°; C2-N4-C5-O6 60°; N4-C5-O6-H21 -64°; N4-C5-C7-C8 -125°; C7-C8-C9-C10 -2°; hydrogen bond O6-H···O3 2.18 Å   0.0
2          C1-C2-N4-C5 -174°; C2-N4-C5-O6 60°; N4-C5-O6-H21 -65°; N4-C5-C7-C8 -127°; C7-C8-C9-C10 117°; hydrogen bond O6-H···O3 2.20 Å  3.3
3          C1-C2-N4-C5 -178°; C2-N4-C5-O6 59°; N4-C5-O6-H21 -61°; N4-C5-C7-C8 113°; C7-C8-C9-C10 3°; hydrogen bond O6-H···O3 2.12 Å     3.6
4          C1-C2-N4-C5 179°; C2-N4-C5-O6 59°; N4-C5-O6-H21 -60°; N4-C5-C7-C8 102°; C7-C8-C9-C10 116°; hydrogen bond O6-H···O3 2.09 Å    4.9
5          C1-C2-N4-C5 -179°; C2-N4-C5-O6 58°; N4-C5-O6-H21 -60°; N4-C5-C7-C8 108°; C7-C8-C9-C10 119°; hydrogen bond O6-H···O3 2.09 Å   5.0

### CC(=O)N[C@@H](O)/C=C\Cc1ccccc1

conformer  shape                                                                                                                       ΔE (kJ/mol)
1          C1-C2-N4-C5 -172°; C2-N4-C5-O6 59°; N4-C5-O6-H21 -63°; N4-C5-C7-C8 -86°; C7-C8-C9-C10 65°; hydrogen bond O6-H···O3 2.17 Å   0.0
2          C1-C2-N4-C5 -176°; C2-N4-C5-O6 59°; N4-C5-O6-H21 -63°; N4-C5-C7-C8 78°; C7-C8-C9-C10 116°; hydrogen bond O6-H···O3 2.15 Å   1.0
3          C1-C2-N4-C5 -177°; C2-N4-C5-O6 58°; N4-C5-O6-H21 -61°; N4-C5-C7-C8 102°; C7-C8-C9-C10 107°; hydrogen bond O6-H···O3 2.12 Å  1.8
4          C1-C2-N4-C5 -178°; C2-N4-C5-O6 64°; N4-C5-O6-H21 -66°; N4-C5-C7-C8 63°; C7-C8-C9-C10 45°; hydrogen bond O6-H···O3 2.26 Å    5.7
5          C1-C2-N4-C5 -176°; C2-N4-C5-O6 62°; N4-C5-O6-H21 -65°; N4-C5-C7-C8 63°; C7-C8-C9-C10 48°; hydrogen bond O6-H···O3 2.24 Å    5.7

### CC(=O)N[C@@H](O)/C=C\Oc1ccccc1

conformer  shape                                                                                                                       ΔE (kJ/mol)
1          C1-C2-N4-C5 -180°; C2-N4-C5-O6 60°; N4-C5-O6-H21 -62°; N4-C5-C7-C8 86°; C7-C8-O9-C10 154°; hydrogen bond O6-H···O3 2.12 Å   0.0
2          C1-C2-N4-C5 180°; C2-N4-C5-O6 60°; N4-C5-O6-H21 -62°; N4-C5-C7-C8 85°; C7-C8-O9-C10 152°; hydrogen bond O6-H···O3 2.12 Å    0.0
3          C1-C2-N4-C5 -179°; C2-N4-C5-O6 59°; N4-C5-O6-H21 -61°; N4-C5-C7-C8 89°; C7-C8-O9-C10 152°; hydrogen bond O6-H···O3 2.11 Å   0.1
4          C1-C2-N4-C5 -178°; C2-N4-C5-O6 60°; N4-C5-O6-H21 -62°; N4-C5-C7-C8 74°; C7-C8-O9-C10 -155°; hydrogen bond O6-H···O3 2.14 Å  1.3